Distorted molecules, calculated positions (Å) and forces (eV/Å, ±0.009). Atoms in the order of the SMILES, hydrogens last

C=C[SiH2]COC(C)=O

Energy above the relaxed shape: 0.97 eV

C1: at (1.24, 0.74, -2.19); force (-0.04, -0.02, -0.03)
C2: at (1.42, -0.19, -1.25); force (0.09, -0.13, 0.03)
Si3: at (0.26, -1.62, -1.07); force (1.33, -2.35, -0.18)
C4: at (-0.60, -1.61, 0.61); force (0.02, -0.16, 0.09)
O5: at (-1.20, -0.31, 0.88); force (0.01, -0.08, -0.12)
C6: at (-0.39, 0.58, 1.47); force (0.08, 0.08, 0.06)
C7: at (-1.09, 1.89, 1.66); force (0.00, 0.00, 0.00)
O8: at (0.75, 0.34, 1.80); force (-0.05, -0.01, -0.03)
H9: at (1.92, 1.59, -2.29); force (-0.02, 0.00, 0.03)
H10: at (0.42, 0.70, -2.89); force (0.00, -0.01, -0.02)
H11: at (2.26, -0.09, -0.57); force (-0.02, -0.02, 0.00)
H12: at (-0.76, -1.52, -2.13); force (0.06, -0.10, -0.01)
H13: at (1.16, -3.32, -1.20); force (-1.49, 2.77, 0.23)
H14: at (-1.43, -2.31, 0.63); force (0.03, 0.01, -0.02)
H15: at (0.09, -1.86, 1.42); force (0.00, 0.00, -0.02)
H16: at (-0.42, 2.60, 2.13); force (-0.01, -0.02, 0.00)
H17: at (-1.42, 2.27, 0.69); force (0.00, 0.00, 0.00)
H18: at (-1.98, 1.74, 2.27); force (0.00, 0.00, 0.00)

O=C1C[C@H](Cc2ccccc2)N1

Energy above the relaxed shape: 0.62 eV

O1: at (0.02, 4.19, 1.21); force (-0.09, -0.02, 0.05)
C2: at (-0.02, 3.24, 0.48); force (0.05, -0.54, -0.44)
C3: at (-0.59, 2.94, -0.92); force (0.98, -0.37, -0.60)
C4: at (0.10, 1.49, -0.81); force (-7.58, 2.39, 6.31)
C5: at (-0.99, 0.36, -0.71); force (1.16, 0.10, -0.70)
C6: at (-0.35, -0.89, -0.17); force (-0.12, -0.04, 0.00)
C7: at (-0.45, -1.21, 1.18); force (-0.01, 0.01, 0.01)
C8: at (0.19, -2.34, 1.69); force (0.02, -0.03, 0.00)
C9: at (0.92, -3.17, 0.85); force (0.00, 0.00, 0.02)
C10: at (1.02, -2.86, -0.50); force (0.01, 0.02, -0.02)
C11: at (0.39, -1.73, -1.01); force (0.04, -0.05, 0.00)
N12: at (0.46, 1.96, 0.59); force (0.54, -0.57, -0.98)
H13: at (-0.14, 3.54, -1.71); force (-0.10, 0.25, 0.05)
H14: at (-1.67, 2.98, -0.97); force (0.06, -0.25, -0.05)
H15: at (0.83, 1.29, -1.40); force (4.76, -1.22, -3.69)
H16: at (-1.36, 0.20, -1.72); force (-0.10, -0.13, 0.00)
H17: at (-1.83, 0.65, -0.08); force (0.31, 0.33, -0.03)
H18: at (-1.02, -0.57, 1.84); force (0.00, 0.00, -0.01)
H19: at (0.10, -2.58, 2.75); force (0.00, 0.00, 0.00)
H20: at (1.41, -4.04, 1.25); force (0.00, 0.00, 0.00)
H21: at (1.59, -3.50, -1.16); force (-0.01, 0.00, 0.00)
H22: at (0.46, -1.50, -2.06); force (-0.01, -0.01, 0.00)
H23: at (1.02, 1.51, 1.29); force (0.10, 0.10, 0.07)

C[S@](=O)[C@@H](Br)CCF

Energy above the relaxed shape: 4.26 eV

C1: at (-0.76, 0.99, 2.13); force (-2.89, 1.06, -5.26)
S2: at (-0.08, 2.07, 0.60); force (-3.60, -2.28, -0.20)
O3: at (-1.43, 2.31, -0.19); force (3.33, -0.45, 1.04)
C4: at (0.82, 0.52, -0.14); force (-1.49, -0.11, -2.72)
Br5: at (2.49, -0.04, 0.88); force (-1.43, 0.81, -0.99)
C6: at (-0.12, -0.79, -0.47); force (0.99, 6.68, -5.31)
C7: at (0.61, -1.44, -1.77); force (-0.38, -6.45, 9.34)
F8: at (0.55, -0.79, -2.81); force (1.08, 4.62, -5.59)
H9: at (-1.10, 1.81, 2.64); force (-1.29, 1.28, 1.99)
H10: at (-1.48, 0.23, 1.69); force (0.62, 1.40, 0.56)
H11: at (0.09, 0.59, 2.36); force (4.66, -2.41, 2.40)
H12: at (0.95, 0.94, -1.29); force (0.69, -0.98, 2.94)
H13: at (-0.45, -1.34, 0.30); force (-0.35, -2.51, 2.71)
H14: at (-1.16, -0.25, -0.92); force (2.72, -1.30, 1.03)
H15: at (1.57, -2.14, -1.41); force (-1.54, 2.74, -1.37)
H16: at (-0.10, -2.20, -1.84); force (-1.11, -2.10, -0.56)